# Bonds broken and formed, calculated (isolated molecules, 298.15 K, bond dissociation enthalpies in kJ/mol, machine-learned potential, ±2 kJ/mol)

COC(N)C(=O)NCF + F -> FF + CNC(=O)C(N)OC
Broken: F-C in COC(N)C(=O)NCF 454.3, F-H in F 570.3
Formed: F-F in FF 160.4, C-H in CNC(=O)C(N)OC 390.2
ΔH = 1024.6 - 550.6 = 474.0 kJ/mol

COC(N)C(=O)NCS + C -> COC + NCC(=O)NCS
Broken: O-C in COC(N)C(=O)NCS 319.8, C-H in C 438.0
Formed: O-C in COC 349.5, C-H in NCC(=O)NCS 361.9
ΔH = 757.8 - 711.4 = 46.4 kJ/mol